# Computed heats of reaction (isolated molecules, 298.15 K, ±0.6 kcal/mol)

reaction	heat of reaction (kcal/mol)
OCc1cc[nH]n1 + O[N+](=O)[O-] (nitric acid) -> O=[N+]([O-])c1c[nH]nc1CO + O (water)	-29.0
OCc1cc[nH]n1 + ClCl (chlorine) -> OC(Cl)c1cc[nH]n1 + Cl (hydrogen chloride)	-33.3
Nc1ccnc(O)c1 + ClCl (chlorine) -> Nc1ccnc(O)c1Cl + Cl (hydrogen chloride)	-28.2
Nc1ccnc(O)c1 + O[N+](=O)[O-] (nitric acid) -> Nc1ccnc(O)c1[N+](=O)[O-] + O (water)	-29.3
O=CCCCF + CO (methanol) -> COC(O)CCCF	-11.1
O=CCCCF + CN (methylamine) -> CN=CCCCF + O (water)	-3.8
ONc1nnco1 + O[N+](=O)[O-] (nitric acid) -> O=[N+]([O-])c1nnc(NO)o1 + O (water)	-16.0
ONc1nnco1 + ClCl (chlorine) -> ONc1nnc(Cl)o1 + Cl (hydrogen chloride)	-24.4
CCCC=C=CC(C)=O + C#N (hydrogen cyanide) -> CCCC=C=CC(C)(O)C#N	-6.9
CCCC=C=CC(C)=O + O (water) -> CCCCC(O)=CC(C)=O	-36.1
C=CC1=CCCS1(=O)=O + O (water) -> O=S1(=O)CCC=C1CCO	-9.9
C=CC1=CCCS1(=O)=O + BrBr (bromine) -> O=S1(=O)CCC=C1C(Br)CBr	-24.5